Computed bond lengths and angles (gas phase, atoms numbered as in the SMILES, hydrogens last):

**C#CC[Si@](C)([C@@H](CCl)N(C)C)n1cnc(SC)c1N**

| bond | length (Å) |
| --- | --- |
| C1#C2 | 1.207 |
| C2-C3 | 1.456 |
| C3-Si4 | 1.876 |
| Si4-C5 | 1.856 |
| Si4-C6 | 1.897 |
| C6-C7 | 1.515 |
| C7-Cl8 | 1.798 |
| C6-N9 | 1.477 |
| N9-C10 | 1.458 |
| N9-C11 | 1.461 |
| Si4-N12 | 1.761 |
| N12:C13 | 1.389 |
| C13:N14 | 1.300 |
| N14:C15 | 1.388 |
| C15-S16 | 1.740 |
| S16-C17 | 1.808 |
| C15:C18 | 1.370 |
| C18-N19 | 1.390 |
| C18:N12 | 1.386 |
| C1-H20 | 1.062 |
| C3-H21 | 1.092 |
| C3-H22 | 1.090 |
| C5-H23 | 1.090 |
| C5-H24 | 1.090 |
| C5-H25 | 1.091 |
| C6-H26 | 1.095 |
| C7-H27 | 1.087 |
| C7-H28 | 1.087 |
| C10-H29 | 1.090 |
| C10-H30 | 1.089 |
| C10-H31 | 1.096 |
| C11-H32 | 1.089 |
| C11-H33 | 1.091 |
| C11-H34 | 1.094 |
| C13-H35 | 1.077 |
| C17-H36 | 1.088 |
| C17-H37 | 1.086 |
| C17-H38 | 1.087 |
| N19-H39 | 1.017 |
| N19-H40 | 1.011 |

| angle | value (degrees) |
| --- | --- |
| C1-C2-C3 | 175.8 |
| C2-C3-Si4 | 109.4 |
| C3-Si4-C5 | 110.3 |
| C3-Si4-C6 | 107.3 |
| C3-Si4-N12 | 108.3 |
| C5-Si4-C6 | 112.8 |
| C5-Si4-N12 | 107.3 |
| C6-Si4-N12 | 110.7 |
| Si4-C6-C7 | 113.1 |
| Si4-C6-N9 | 107.2 |
| C7-C6-N9 | 117.5 |
| C6-C7-Cl8 | 113.4 |
| C6-N9-C10 | 113.9 |
| C6-N9-C11 | 113.8 |

**C#CC[Si](C)(C)[C@H]1CC[C@H](C(F)(F)F)C1**

| bond | length (Å) |
| --- | --- |
| C1#C2 | 1.207 |
| C2-C3 | 1.455 |
| C3-Si4 | 1.892 |
| Si4-C5 | 1.869 |
| Si4-C6 | 1.863 |
| Si4-C7 | 1.873 |
| C7-C8 | 1.533 |
| C8-C9 | 1.530 |
| C9-C10 | 1.542 |
| C10-C11 | 1.503 |
| C11-F12 | 1.341 |
| C11-F13 | 1.341 |
| C11-F14 | 1.342 |
| C10-C15 | 1.549 |
| C15-C7 | 1.537 |
| C1-H16 | 1.061 |
| C3-H17 | 1.093 |
| C3-H18 | 1.093 |
| C5-H19 | 1.091 |
| C5-H20 | 1.091 |
| C5-H21 | 1.091 |
| C6-H22 | 1.091 |
| C6-H23 | 1.091 |
| C6-H24 | 1.091 |
| C7-H25 | 1.096 |
| C8-H26 | 1.089 |
| C8-H27 | 1.095 |
| C9-H28 | 1.090 |
| C9-H29 | 1.088 |
| C10-H30 | 1.089 |
| C15-H31 | 1.091 |
| C15-H32 | 1.089 |

| angle | value (degrees) |
| --- | --- |
| C1-C2-C3 | 176.4 |
| C2-C3-Si4 | 111.0 |
| C3-Si4-C5 | 108.1 |
| C3-Si4-C6 | 109.1 |
| C3-Si4-C7 | 107.7 |
| C5-Si4-C6 | 110.8 |
| C5-Si4-C7 | 110.7 |
| C6-Si4-C7 | 110.3 |
| Si4-C7-C8 | 115.5 |
| Si4-C7-C15 | 115.4 |
| C8-C7-C15 | 102.4 |
| C7-C8-C9 | 103.3 |
| C8-C9-C10 | 104.7 |
| C9-C10-C11 | 111.8 |

**C#CC[Si](C)(C)[C@H]1CC[C@@H](C(F)(F)F)C1**

| bond | length (Å) |
| --- | --- |
| C1#C2 | 1.207 |
| C2-C3 | 1.455 |
| C3-Si4 | 1.893 |
| Si4-C5 | 1.864 |
| Si4-C6 | 1.867 |
| Si4-C7 | 1.873 |
| C7-C8 | 1.534 |
| C8-C9 | 1.531 |
| C9-C10 | 1.545 |
| C10-C11 | 1.503 |
| C11-F12 | 1.344 |
| C11-F13 | 1.341 |
| C11-F14 | 1.341 |
| C10-C15 | 1.547 |
| C15-C7 | 1.536 |
| C1-H16 | 1.061 |
| C3-H17 | 1.093 |
| C3-H18 | 1.092 |
| C5-H19 | 1.091 |
| C5-H20 | 1.091 |
| C5-H21 | 1.091 |
| C6-H22 | 1.091 |
| C6-H23 | 1.091 |
| C6-H24 | 1.091 |
| C7-H25 | 1.097 |
| C8-H26 | 1.090 |
| C8-H27 | 1.093 |
| C9-H28 | 1.089 |
| C9-H29 | 1.089 |
| C10-H30 | 1.089 |
| C15-H31 | 1.093 |
| C15-H32 | 1.088 |

| angle | value (degrees) |
| --- | --- |
| C1-C2-C3 | 176.5 |
| C2-C3-Si4 | 111.1 |
| C3-Si4-C5 | 109.1 |
| C3-Si4-C6 | 108.1 |
| C3-Si4-C7 | 107.7 |
| C5-Si4-C6 | 110.9 |
| C5-Si4-C7 | 110.3 |
| C6-Si4-C7 | 110.7 |
| Si4-C7-C8 | 116.0 |
| Si4-C7-C15 | 114.6 |
| C8-C7-C15 | 102.4 |
| C7-C8-C9 | 103.4 |
| C8-C9-C10 | 105.0 |
| C9-C10-C11 | 111.9 |

**C#CC[Si](C)(C)[C@H]1CC[C@H](C)[C@H](C#N)C1**

| bond | length (Å) |
| --- | --- |
| C1#C2 | 1.207 |
| C2-C3 | 1.456 |
| C3-Si4 | 1.894 |
| Si4-C5 | 1.864 |
| Si4-C6 | 1.869 |
| Si4-C7 | 1.879 |
| C7-C8 | 1.534 |
| C8-C9 | 1.526 |
| C9-C10 | 1.525 |
| C10-C11 | 1.520 |
| C10-C12 | 1.539 |
| C12-C13 | 1.469 |
| C13#N14 | 1.157 |
| C12-C15 | 1.537 |
| C15-C7 | 1.531 |
| C1-H16 | 1.062 |
| C3-H17 | 1.092 |
| C3-H18 | 1.093 |
| C5-H19 | 1.091 |
| C5-H20 | 1.091 |
| C5-H21 | 1.091 |
| C6-H22 | 1.091 |
| C6-H23 | 1.091 |
| C6-H24 | 1.091 |
| C7-H25 | 1.098 |
| C8-H26 | 1.092 |
| C8-H27 | 1.096 |
| C9-H28 | 1.092 |
| C9-H29 | 1.094 |
| C10-H30 | 1.096 |
| C11-H31 | 1.089 |
| C11-H32 | 1.091 |
| C11-H33 | 1.090 |
| C12-H34 | 1.092 |
| C15-H35 | 1.094 |
| C15-H36 | 1.091 |

| angle | value (degrees) |
| --- | --- |
| C1-C2-C3 | 175.1 |
| C2-C3-Si4 | 110.3 |
| C3-Si4-C5 | 108.6 |
| C3-Si4-C6 | 108.3 |
| C3-Si4-C7 | 108.0 |
| C5-Si4-C6 | 110.8 |
| C5-Si4-C7 | 109.9 |
| C6-Si4-C7 | 111.1 |
| Si4-C7-C8 | 112.9 |
| Si4-C7-C15 | 112.6 |
| C8-C7-C15 | 110.1 |
| C7-C8-C9 | 111.5 |
| C8-C9-C10 | 111.9 |
| C9-C10-C11 | 111.9 |